Calculated reaction thermochemistry (gas phase, 298.15 K, machine-learned potential, ±3 kJ/mol)

reaction: type | heat of reaction (kJ/mol) | Gibbs energy of reaction (kJ/mol)
NCCSCC1CC1 + [H][H] = CCCCSCCN: opening of the three-membered ring with hydrogen | -151 | -117
NCCSCC1CC1 + C = CCN + CSCC1CC1: exchange of groups with methane | 16 | 7
NCCSCC1CC1 + OO = NCCS(=O)CC1CC1 + O: oxidation of the sulfur atom with hydrogen peroxide | -220 | -213
NCCSCC1CC1 + ClCl = NC(Cl)CSCC1CC1 + Cl: chlorination of a saturated carbon | -147 | -143
NCCSCC1CC1 + [H][H] = CC(C)CSCCN: opening of the three-membered ring with hydrogen | -159 | -124
NCCSCC1CC1 + ClCl = NCCSC(Cl)C1CC1 + Cl: chlorination of a saturated carbon | -125 | -121
NCCSCC1CC1 + C = CCSCC1CC1 + CN: exchange of groups with methane | 21 | 14
N#Cc1cccc(C(=O)CCN)c1 + O = NCCC(=O)c1cccc(C(N)=O)c1: addition of water to the C≡N bond | -76 | -28
N#Cc1cccc(C(=O)CCN)c1 + CO = COC(O)(CCN)c1cccc(C#N)c1: addition of methanol to the carbonyl group | -50 | 7
N#Cc1cccc(C(=O)CCN)c1 + C = CCCN + N#Cc1cccc(C=O)c1: exchange of groups with methane | 44 | 33
N#Cc1cccc(C(=O)CCN)c1 + O[N+](=O)[O-] = N#Cc1cc(C(=O)CCN)cc([N+](=O)[O-])c1 + O: nitration of the aromatic ring with nitric acid | -113 | -107
N#Cc1cccc(C(=O)CCN)c1 + ClCl = N#Cc1cc(Cl)cc(C(=O)CCN)c1 + Cl: chlorination of the aromatic ring | -116 | -114
N#Cc1cccc(C(=O)CCN)c1 + O[N+](=O)[O-] = N#Cc1ccc([N+](=O)[O-])c(C(=O)CCN)c1 + O: nitration of the aromatic ring with nitric acid | -93 | -87
N#Cc1cccc(C(=O)CCN)c1 + C = CC(=O)c1cccc(C#N)c1 + CCN: exchange of groups with methane | 16 | 5
N#Cc1cccc(C(=O)CCN)c1 + C#N = N#Cc1cccc(C(O)(C#N)CCN)c1: addition of hydrogen cyanide to the carbonyl group | -49 | 1
CS(=O)(=O)c1nc(C(N)=O)cs1 + ClCl = CS(=O)(=O)c1nc(C(N)=O)c(Cl)s1 + Cl: chlorination of the aromatic ring | -89 | -87
CS(=O)(=O)c1nc(C(N)=O)cs1 + O = CS(=O)(=O)c1nc(C(=O)O)cs1 + N: hydrolysis of the C(=O)-N bond | 24 | 25
CS(=O)(=O)c1nc(C(N)=O)cs1 + O[N+](=O)[O-] = CS(=O)(=O)c1nc(C(N)=O)c([N+](=O)[O-])s1 + O: nitration of the aromatic ring with nitric acid | -57 | -52
CS(=O)(=O)c1nc(C(N)=O)cs1 + ClCl = NC(=O)c1csc(S(=O)(=O)CCl)n1 + Cl: chlorination of a saturated carbon | -94 | -91
CS(=O)(=O)c1nc(C(N)=O)cs1 + C = Cc1csc(S(C)(=O)=O)n1 + NC=O: exchange of groups with methane | 37 | 26